## Electron affinities of radicals, computed (isolated molecules, 298.15 K, from a machine-learned potential, ±0.5 kcal/mol)

| radical | anion | electron affinity (kcal/mol) |
| --- | --- | --- |
| O=C1[CH]CC(C(F)F)N1 | O=C1[CH-]CC(C(F)F)N1 | 41.6 |
| C=CCNC(=O)[CH]CO | C=CCNC(=O)[CH-]CO | 42.8 |
| O=C1CCC(C(F)F)[N]1 | O=C1CCC(C(F)F)[N-]1 | 70.3 |
| C=CC[N]C(=O)CCO | C=CC[N-]C(=O)CCO | 73.4 |